Calculated vibrations (isolated molecules, harmonic)

NNc1ccnc2c(OC(F)(F)F)cnnc12, C8H6F3N5O

Harmonic vibrations (cm^-1): 27, 58, 76, 108, 111, 177, 194, 215, 220, 266, 284, 328, 377, 439, 480, 489, 516, 535, 553, 568, 583, 624, 655, 656, 704, 718, 767, 825, 834, 863, 873, 905, 911, 946, 996, 999, 1092, 1141, 1170, 1190, 1221, 1240, 1248, 1291, 1305, 1331, 1343, 1375, 1388, 1431, 1438, 1530, 1570, 1598, 1622, 1649, 1708, 3167, 3234, 3241, 3492, 3579, 3585
Zero-point energy: 97.3 kcal/mol
Entropy at 298.15 K (vibrations below 60 cm^-1 counted as 60): 491.0 J/(mol K)
Rotational constants (GHz): 1.223, 0.256, 0.220

CP(C)/C=C/C=C/C=C/c1ccc(C#N)cc1, C15H16NP

Harmonic vibrations (cm^-1): 16, 28, 30, 35, 82, 94, 122, 149, 152, 160, 197, 209, 214, 234, 259, 270, 309, 328, 374, 383, 406, 446, 478, 511, 546, 555, 578, 657, 688, 722, 731, 743, 788, 801, 828, 838, 846, 862, 872, 891, 904, 929, 948, 968, 974, 988, 992, 1029, 1036, 1130, 1150, 1161, 1196, 1201, 1226, 1243, 1264, 1307, 1314, 1316, 1326, 1330, 1331, 1341, 1370, 1443, 1467, 1467, 1476, 1482, 1545, 1598, 1617, 1650, 1666, 1673, 2278, 3024, 3026, 3090, 3112, 3112, 3130, 3130, 3139, 3144, 3146, 3149, 3160, 3184, 3196, 3210, 3212
Zero-point energy: 165.7 kcal/mol
Entropy at 298.15 K (vibrations below 60 cm^-1 counted as 60): 577.9 J/(mol K)
Rotational constants (GHz): 2.268, 0.082, 0.081

CP(C)/C=C/C=C/C=C\c1ccc(C#N)cc1, C15H16NP

Harmonic vibrations (cm^-1): 19, 22, 42, 52, 73, 100, 113, 141, 184, 192, 200, 201, 224, 236, 254, 275, 303, 351, 372, 408, 415, 455, 494, 518, 548, 565, 638, 660, 688, 715, 722, 753, 775, 803, 804, 833, 835, 858, 874, 888, 902, 929, 962, 968, 981, 993, 996, 1031, 1039, 1096, 1130, 1155, 1194, 1201, 1217, 1229, 1256, 1300, 1314, 1314, 1323, 1329, 1331, 1343, 1432, 1450, 1466, 1467, 1476, 1482, 1543, 1594, 1611, 1655, 1662, 1670, 2279, 3024, 3026, 3090, 3112, 3112, 3130, 3130, 3139, 3146, 3148, 3167, 3171, 3186, 3198, 3210, 3213
Zero-point energy: 166.0 kcal/mol
Entropy at 298.15 K (vibrations below 60 cm^-1 counted as 60): 576.5 J/(mol K)
Rotational constants (GHz): 0.834, 0.116, 0.106